# Conformers, calculated (isolated molecules, atoms numbered as in the SMILES, hydrogens last, from a machine-learned potential, ±0.004 eV)

## NNc1ccc(S)nc1

conformer: shape | energy above the lowest (eV)
- 1: H10-N1-N2-C3 34°; N1-N2-C3-C4 -159°; C5-C6-S7-H15 180° | 0.000
- 2: H10-N1-N2-C3 -34°; N1-N2-C3-C4 -27°; C5-C6-S7-H15 -179° | 0.003
- 3: H10-N1-N2-C3 149°; N1-N2-C3-C4 -26°; C5-C6-S7-H15 -179° | 0.016
- 4: H10-N1-N2-C3 148°; N1-N2-C3-C4 162°; C5-C6-S7-H15 -180° | 0.039
- 5: H10-N1-N2-C3 34°; N1-N2-C3-C4 27°; C5-C6-S7-H15 0° | 0.043

## NNc1ccc(Sc2ccncn2)c(SC(F)F)c1

- 1: H20-N1-N2-C3 -35°; N1-N2-C3-C4 160°; C5-C6-S7-C8 -109°; C6-S7-C8-C9 179°; C6-C14-S15-C16 -116° | 0.000
- 2: H20-N1-N2-C3 -37°; N1-N2-C3-C4 -22°; C5-C6-S7-C8 -109°; C6-S7-C8-C9 180°; C6-C14-S15-C16 -116° | 0.015
- 3: H20-N1-N2-C3 -37°; N1-N2-C3-C4 -23°; C5-C6-S7-C8 113°; C6-S7-C8-C9 -177°; C6-C14-S15-C16 -104° | 0.053
- 4: H20-N1-N2-C3 -36°; N1-N2-C3-C4 160°; C5-C6-S7-C8 -105°; C6-S7-C8-C9 -178°; C6-C14-S15-C16 -140° | 0.079
- 5: H20-N1-N2-C3 -83°; N1-N2-C3-C4 23°; C5-C6-S7-C8 -105°; C6-S7-C8-C9 -176°; C6-C14-S15-C16 -136° | 0.098

## NNc1ccc(Sc2cn[nH]c2C(=O)Nc2ccsc2)cc1

- 1: H23-N1-N2-C3 -93°; N1-N2-C3-C4 -23°; C5-C6-S7-C8 -32°; C6-S7-C8-C9 108°; N11-C12-C13-O14 -1° | 0.000
- 2: H23-N1-N2-C3 35°; N1-N2-C3-C4 24°; C5-C6-S7-C8 -28°; C6-S7-C8-C9 111°; N11-C12-C13-O14 -3° | 0.006
- 3: H23-N1-N2-C3 -35°; N1-N2-C3-C4 159°; C5-C6-S7-C8 155°; C6-S7-C8-C9 111°; N11-C12-C13-O14 -2° | 0.011
- 4: H23-N1-N2-C3 -84°; N1-N2-C3-C4 -158°; C5-C6-S7-C8 -150°; C6-S7-C8-C9 -110°; N11-C12-C13-O14 4° | 0.016
- 5: H23-N1-N2-C3 -148°; N1-N2-C3-C4 22°; C5-C6-S7-C8 -28°; C6-S7-C8-C9 112°; N11-C12-C13-O14 1° | 0.035

## NNc1ccc2c(C=O)cncc2c1

- 1: H15-N1-N2-C3 -36°; N1-N2-C3-C4 162°; C6-C7-C8-O9 -1° | 0.000
- 2: H15-N1-N2-C3 -93°; N1-N2-C3-C4 165°; C6-C7-C8-O9 0° | 0.035
- 3: H15-N1-N2-C3 -34°; N1-N2-C3-C4 -29°; C6-C7-C8-O9 1° | 0.056
- 4: H15-N1-N2-C3 94°; N1-N2-C3-C4 28°; C6-C7-C8-O9 0° | 0.069
- 5: H15-N1-N2-C3 -36°; N1-N2-C3-C4 163°; C6-C7-C8-O9 179° | 0.130

## NNc1ccc2c(N)cc([C@H](O)[C@H]3CCSCO3)cc2c1

- 1: H22-N1-N2-C3 83°; N1-N2-C3-C4 161°; C6-C7-N8-H27 168°; C9-C10-C11-O12 61°; C10-C11-O12-H31 -85°; C11 on C13 equatorial; hydrogen bond O12-H···O18 2.14 Å | 0.000
- 2: H22-N1-N2-C3 -90°; N1-N2-C3-C4 165°; C6-C7-N8-H27 39°; C9-C10-C11-O12 -126°; C10-C11-O12-H31 -80°; C11 on C13 equatorial; hydrogen bond O12-H···O18 2.18 Å | 0.104
- 3: H22-N1-N2-C3 -83°; N1-N2-C3-C4 -163°; C6-C7-N8-H27 38°; C9-C10-C11-O12 -160°; C10-C11-O12-H31 56°; C11 on C13 axial | 0.129
- 4: H22-N1-N2-C3 35°; N1-N2-C3-C4 -162°; C6-C7-N8-H27 38°; C9-C10-C11-O12 30°; C10-C11-O12-H31 -104°; hydrogen bond O12-H···O18 2.06 Å | 0.183
- 5: H22-N1-N2-C3 -90°; N1-N2-C3-C4 -34°; C6-C7-N8-H27 -165°; C9-C10-C11-O12 -168°; C10-C11-O12-H31 -172°; hydrogen bond O12-H···O18 2.21 Å | 0.206

## NNc1ccc2ncc(F)cc2c1

- 1: H14-N1-N2-C3 -36°; N1-N2-C3-C4 162° | 0.000
- 2: H14-N1-N2-C3 -92°; N1-N2-C3-C4 165° | 0.045
- 3: H14-N1-N2-C3 33°; N1-N2-C3-C4 30° | 0.059
- 4: H14-N1-N2-C3 -92°; N1-N2-C3-C4 -29° | 0.076